## Bond dissociation enthalpy by substituent, calculated (isolated molecules, 298.15 K, machine-learned potential, ±2 kJ/mol)

substituent: molecule | product | bond dissociation enthalpy (kJ/mol)
cyclopropyl: c1ccc(Cc2cccc(OCC3CC3)c2)cc1 | [c]1cc(Cc2ccccc2)cc(OCC2CC2)c1 + [H] | 470.2
vinyl: C=CCOc1cccc(Cc2ccccc2)c1 | C=CCOc1c[c]cc(Cc2ccccc2)c1 + [H] | 470.2
ethynyl: C#CCOc1cccc(Cc2ccccc2)c1 | C#CCOc1c[c]cc(Cc2ccccc2)c1 + [H] | 470.9
bromo: BrCOc1cccc(Cc2ccccc2)c1 | BrCOc1c[c]cc(Cc2ccccc2)c1 + [H] | 471.1
cyano: N#CCOc1cccc(Cc2ccccc2)c1 | N#CCOc1c[c]cc(Cc2ccccc2)c1 + [H] | 471.9

chloro: OCc1cc(Cl)n[nH]1 | OCC1=CC(Cl)=N[N]1 + [H] | 434.0
aminomethyl: NCc1cc(CO)[nH]n1 | NCC1=N[N]C(CO)=C1 + [H] | 435.2
cyano: N#Cc1cc(CO)[nH]n1 | N#CC1=N[N]C(CO)=C1 + [H] | 450.2
methoxycarbonyl: COC(=O)c1cc(CO)[nH]n1 | COC(=O)C1=N[N]C(CO)=C1 + [H] | 453.5
methylsulfonyl: CS(=O)(=O)c1cc(CO)[nH]n1 | CS(=O)(=O)C1=N[N]C(CO)=C1 + [H] | 455.7

chloro: COP(=O)(CC(=O)OCCl)OC | COP(=O)(C[C]=O)OC + [O]CCl | 408.0
nitro: COP(=O)(CC(=O)OC[N+](=O)[O-])OC | COP(=O)(C[C]=O)OC + [O]C[N+](=O)[O-] | 418.4
isopropyl: COP(=O)(CC(=O)OCC(C)C)OC | COP(=O)(C[C]=O)OC + CC(C)C[O] | 424.9
H: COC(=O)CP(=O)(OC)OC | C[O] + COP(=O)(C[C]=O)OC | 425.1
dimethylamino: COP(=O)(CC(=O)OCN(C)C)OC | COP(=O)(C[C]=O)OC + CN(C)C[O] | 427.0